Calculated reaction enthalpies from bond strengths (gas phase, 298.15 K, bond dissociation enthalpies in kcal/mol, ±0.6 kcal/mol)

CCc1cc2cccc(CN)c2[nH]1 + hydrogen, [H][H] → methane, C + Cc1cc2cccc(CN)c2[nH]1: ΔH -12.9 kcal/mol
  broken: C-C in CCc1cc2cccc(CN)c2[nH]1 74.7, H-H in hydrogen, [H][H] 104.1
  formed: C-H in methane, C 104.7, C-H in Cc1cc2cccc(CN)c2[nH]1 87.0

O=C(C=CCO)C[N+](=O)[O-] + bromine, BrBr → OCC=CBr + O=C(Br)C[N+](=O)[O-]: ΔH -3.1 kcal/mol
  broken: C-C in O=C(C=CCO)C[N+](=O)[O-] 98.4, Br-Br in bromine, BrBr 46.0
  formed: C-Br in OCC=CBr 80.1, C-Br in O=C(Br)C[N+](=O)[O-] 67.4